## Computed isomers (isolated molecules, 298.15 K)

### C7H12BNO4 (±1 kJ/mol)

isomer: relative enthalpy (kJ/mol)
C=C(CO/C=C/B(O)O)NC(C)=O: 12
C=C(CO/C=C\B(O)O)NC(C)=O: 0

### C5H5ClO (±0.7 kJ/mol)

Cl[C@H]1C=C1[C@@H]1CO1: 5
Cl[C@H]1C=C1[C@H]1CO1: 0

### C4H10NO4P (±1.9 kJ/mol)

CP(C)C(O)(O)C[N+](=O)[O-]: 655
CP(C)CC(O)(O)[N+](=O)[O-]: 625
CN(C)/C=C\OP(=O)(O)O: 127
COP(=O)(CC(N)=O)OC: 114
CO[P@](C)(=O)OCC(N)=O: 103
C[C@H](CC(N)=O)P(=O)(O)O: 0

### C12H19F4NS (±1.2 kJ/mol)

FC(F)(F)NC[C@]1(F)CCC[C@H]2SCCC[C@H]2C1: 3
FC(F)(F)NC[C@]1(F)CCC[C@@H]2SCCC[C@@H]2C1: 3
FC(F)(F)NC[C@]1(F)CCC[C@@H]2SCCC[C@H]2C1: 1
FC(F)(F)NC[C@]1(F)CCC[C@H]2SCCC[C@@H]2C1: 0

### C6H12FN (±0.8 kJ/mol)

CC/C=C\N(C)CF: 17
CC/C=C/N(C)CF: 0

### C15H24N6 (±1.3 kJ/mol)

NC[C@]12CC[C@@H](/N=C/[C@H]3NCCc4[nH]cnc43)N[C@@H]1CC2: 34
NC[C@]12CC[C@H]1N[C@@H](/N=C\[C@H]1NCCc3[nH]cnc31)CC2: 9
NC[C@]12CC[C@H](/N=C\[C@H]3NCCc4[nH]cnc43)N[C@H]1CC2: 4
NC[C@]12CC[C@H]1N[C@@H](/N=C\[C@@H]1NCCc3[nH]cnc31)CC2: 0

### C10H10N2O2 (±3 kJ/mol)

N#CCNC(=O)OCc1ccccc1: 49
COC(=O)c1ccc2c(N)c[nH]c2c1: 21
COc1cc2cccc(C(N)=O)c2[nH]1: 0

### C12H16NOP (±1 kJ/mol)

CP(C)/C=N\C(=O)CCc1ccccc1: 6
CP(C)/C=N/C(=O)CCc1ccccc1: 0